Bonds broken and formed, calculated (isolated molecules, 298.15 K, bond dissociation enthalpies in kcal/mol, from a machine-learned potential, ±0.6 kcal/mol):

N#CCCC(CO)B(O)O + hydrogen ([H][H]) → N#CCCCB(O)O + methanol (CO): ΔH -4.7 kcal/mol
  broken: C-C in N#CCCC(CO)B(O)O 82.0, H-H in hydrogen ([H][H]) 104.1
  formed: C-H in N#CCCCB(O)O 94.8, C-H in methanol (CO) 96.0

N#Cc1ccc(CC(CO)OC(F)(F)F)cc1 + chloromethane (CCl) → methane (C) + N#Cc1ccc(CC(Cl)(CO)OC(F)(F)F)cc1: ΔH -3.9 kcal/mol
  broken: H-C in N#Cc1ccc(CC(CO)OC(F)(F)F)cc1 100.9, C-Cl in chloromethane (CCl) 83.6
  formed: H-C in methane (C) 104.7, C-Cl in N#Cc1ccc(CC(Cl)(CO)OC(F)(F)F)cc1 83.7